## Calculated dissociation curves (isolated molecules, molecules kept rigid in the shapes that they have in contact, zero with the same shapes far apart, machine-learned potential, ±0.1 kcal/mol)

### NC(=S)NS and ammonia (N), H···N

| distance (Å) | interaction energy (kcal/mol) |
| --- | --- |
| 1.54 | -4.3 |
| 1.74 | -9.0 |
| 1.94 | -10.0 |
| 2.14 | -9.5 |
| 2.34 | -8.3 |
| 2.64 | -6.3 |
| 2.94 | -4.6 |
| 3.44 | -2.7 |
| 3.94 | -1.6 |
| 4.94 | -0.6 |
| 5.94 | -0.3 |
| 7.94 | -0.1 |

### F[C@@H]1CCN=N1 and methyl formate (COC=O), C···O

| distance (Å) | interaction energy (kcal/mol) |
| --- | --- |
| 2.71 | -4.1 |
| 2.91 | -6.1 |
| 3.11 | -6.5 |
| 3.31 | -6.3 |
| 3.51 | -5.7 |
| 3.81 | -4.6 |
| 4.11 | -3.7 |
| 4.61 | -2.5 |
| 5.11 | -1.8 |
| 6.11 | -0.9 |
| 7.11 | -0.5 |
| 9.11 | -0.2 |

### OC[C@@H]1C[C@@H]1S and methanol (CO), S···H

| distance (Å) | interaction energy (kcal/mol) |
| --- | --- |
| 2.09 | -5.6 |
| 2.29 | -8.0 |
| 2.49 | -8.6 |
| 2.69 | -8.3 |
| 2.89 | -7.4 |
| 3.19 | -5.7 |
| 3.49 | -4.2 |
| 3.99 | -2.2 |
| 4.49 | -1.1 |
| 5.49 | -0.2 |
| 6.49 | 0.0 |
| 8.49 | 0.0 |

### C#CNC(C)=O and hydrogen fluoride (F), O···H

| distance (Å) | interaction energy (kcal/mol) |
| --- | --- |
| 1.26 | -1.4 |
| 1.46 | -9.7 |
| 1.66 | -11.3 |
| 1.86 | -10.5 |
| 2.06 | -8.9 |
| 2.36 | -6.6 |
| 2.66 | -4.7 |
| 3.16 | -2.7 |
| 3.66 | -1.7 |
| 4.66 | -0.7 |
| 5.66 | -0.4 |
| 7.66 | -0.2 |

### NCSCCF and chlorobenzene (Clc1ccccc1), S···C

| distance (Å) | interaction energy (kcal/mol) |
| --- | --- |
| 3.29 | -2.6 |
| 3.49 | -4.4 |
| 3.69 | -4.8 |
| 3.89 | -4.6 |
| 4.09 | -4.1 |
| 4.39 | -3.2 |
| 4.69 | -2.5 |
| 5.19 | -1.6 |
| 5.69 | -1.0 |
| 6.69 | -0.5 |
| 7.69 | -0.2 |
| 9.69 | -0.1 |

### N#CC[N+](=O)[O-] and ethylene oxide (C1CO1), N···O

| distance (Å) | interaction energy (kcal/mol) |
| --- | --- |
| 2.37 | -3.8 |
| 2.57 | -7.2 |
| 2.77 | -8.0 |
| 2.97 | -7.5 |
| 3.17 | -6.7 |
| 3.47 | -5.3 |
| 3.77 | -4.1 |
| 4.27 | -2.7 |
| 4.77 | -1.8 |
| 5.77 | -0.9 |
| 6.77 | -0.5 |
| 8.77 | -0.2 |